Isomers (calculated, isolated molecules, 298.15 K)

C7H13FO2 (±0.5 kcal/mol):

isomer	ΔH relative to the lowest isomer listed (kcal/mol)
CC(C)(C)COC(=O)CF	9.7
C=CC(CCF)(OC)OC	49.4
CC(C)(C)C[C@H](F)C(=O)O	0.0
C=CCCOCOCCF	51.6
CCC[C@H](C)OC(=O)CF	10.1
CCC[C@H](CF)OC(C)=O	6.4
O[C@@H](C1CCC1)[C@H](O)CF	37.5
C=C(C)C(CF)(OC)OC	48.5

C14H19NO (±0.3 kcal/mol):

isomer	ΔH relative to the lowest isomer listed (kcal/mol)
C=C[C@H](CC)N/C=C/c1ccc(OC)cc1	1.1
C=C[C@H](CC)N/C=C\c1ccc(OC)cc1	0.0

C10H6F2N2O2 (±0.7 kcal/mol):

isomer	ΔH relative to the lowest isomer listed (kcal/mol)
O=[N+]([O-])c1c(C(F)F)ccc2cnccc12	6.8
O=[N+]([O-])c1ccc2ccnc(C(F)F)c2c1	0.0

C6H12O (±0.17 kcal/mol):

isomer	ΔH relative to the lowest isomer listed (kcal/mol)
CC/C=C/COC	0.0
CC/C=C\COC	1.6

C12H16FNOSi (±0.3 kcal/mol):

isomer	ΔH relative to the lowest isomer listed (kcal/mol)
C[Si](C)(C)CC(=O)/N=C/c1ccc(F)cc1	0.0
C[Si](C)(C)CC(=O)/N=C\c1ccc(F)cc1	3.6

C20H34N2OSi (±0.3 kcal/mol):

isomer	ΔH relative to the lowest isomer listed (kcal/mol)
C[C@H](c1c[nH]cn1)[C@H]1C[C@H]2[C@@H]1CO[C@H]1C[C@H]([Si](C)(C)C)CCC[C@H]21	1.4
C[C@H](c1c[nH]cn1)[C@H]1C[C@H]2[C@@H]1CO[C@@H]1C[C@H]([Si](C)(C)C)CCC[C@@H]21	0.0
C[C@H](c1c[nH]cn1)[C@H]1C[C@H]2[C@H]1CO[C@@H]1C[C@H]([Si](C)(C)C)CCC[C@@H]21	10.7
C[C@H](c1c[nH]cn1)[C@H]1C[C@H]2[C@@H]1CO[C@@H]1C[C@@H]([Si](C)(C)C)CCC[C@@H]21	0.5

C18H16FNO (±0.3 kcal/mol):

isomer	ΔH relative to the lowest isomer listed (kcal/mol)
CC(C)c1ccc(/C=N\c2ccccc2)c(O)c1C#CF	10.1
CC(C)c1ccc(/C=N/c2ccccc2)c(O)c1C#CF	0.0

C7H15NO (±0.19 kcal/mol):

isomer	ΔH relative to the lowest isomer listed (kcal/mol)
C[C@H]1CCC[C@H](CO)N1	2.6
C[C@H]1CCC[C@@H](CO)N1	0.0